Reaction thermochemistry (computed, gas phase, 298.15 K, ±3 kJ/mol)

| reaction | type | ΔH (kJ/mol) |
| --- | --- | --- |
| CC(=O)CC#CCC#N + water (O) ⇌ CC(=O)CC#CCC(N)=O | addition of water to the C≡N bond | -102 |
| CC(=O)CC#CCC#N + hydrogen cyanide (C#N) ⇌ CC(O)(C#N)CC#CCC#N | addition of hydrogen cyanide to the carbonyl group | -50 |
| CC(=O)CC#CCC#N + methane (C) ⇌ hydrogen cyanide (C#N) + CCC#CCC(C)=O | exchange of groups with methane | 21 |
| CC(=O)CC#CCC#N + hydrogen ([H][H]) ⇌ CC(O)CC#CCC#N | hydrogenation of the C=O bond | -68 |
| CC(=O)CC#CCC(=O)O + hydrogen ([H][H]) ⇌ CC(O)CC#CCC(=O)O | hydrogenation of the C=O bond | -71 |
| CC(=O)CC#CCC(=O)O + hydroxylamine (NO) ⇌ CC(CC#CCC(=O)O)=NO + water (O) | oxime formation | -43 |
| CC(=O)CC#CCC(=O)O + methane (C) ⇌ CCC#CCC(C)=O + formic acid (O=CO) | exchange of groups with methane | 32 |
| CC(=O)CC#CCC(=O)O + methylamine (CN) ⇌ CN=C(C)CC#CCC(=O)O + water (O) | imine formation with methylamine | -1 |
| CC(=O)CC#CCC(C)=O + methane (C) ⇌ acetaldehyde (CC=O) + CCC#CCC(C)=O | exchange of groups with methane | 35 |
| CC(=O)CC#CCC(C)=O + hydrogen ([H][H]) ⇌ CC(=O)CC#CCC(C)O | hydrogenation of the C=O bond | -72 |
| CC(=O)CC#CCC(C)=O + methanol (CO) ⇌ COC(C)(O)CC#CCC(C)=O | addition of methanol to the carbonyl group | -46 |
| CC(=O)CC#CCC(C)=O + chlorine (ClCl) ⇌ CC(=O)CC#CC(Cl)C(C)=O + hydrogen chloride (Cl) | chlorination of a saturated carbon | -105 |
| CC(=O)CC#CCCc1ccccc1 + hydrogen ([H][H]) ⇌ CC(=O)CC=CCCc1ccccc1 | hydrogenation of the C#C bond to C=C | -163 |
| CC(=O)CC#CCCc1ccccc1 + methane (C) ⇌ CC#CCC(C)=O + ethylbenzene (CCc1ccccc1) | exchange of groups with methane | 18 |
| CC(=O)CC#CCCc1ccccc1 + chlorine (ClCl) ⇌ O=C(CCl)CC#CCCc1ccccc1 + hydrogen chloride (Cl) | chlorination of a saturated carbon | -107 |
| CC(=O)CC#CCCc1ccccc1 + chlorine (ClCl) ⇌ CC(=O)CC#CCCc1ccccc1Cl + hydrogen chloride (Cl) | chlorination of the aromatic ring | -127 |
| CC(=O)CC#CCF + hydroxylamine (NO) ⇌ CC(CC#CCF)=NO + water (O) | oxime formation | -46 |
| CC(=O)CC#CCF + hydrogen ([H][H]) ⇌ CC(O)CC#CCF | hydrogenation of the C=O bond | -69 |
| CC(=O)CC#CCF + hydrogen cyanide (C#N) ⇌ CC(O)(C#N)CC#CCF | addition of hydrogen cyanide to the carbonyl group | -51 |
| CC(=O)CC#CCF + chlorine (ClCl) ⇌ O=C(CCl)CC#CCF + hydrogen chloride (Cl) | chlorination of a saturated carbon | -102 |
| CC(=O)CC#CCN + methanol (CO) ⇌ COC(C)(O)CC#CCN | addition of methanol to the carbonyl group | -45 |
| CC(=O)CC#CCN + hydrogen ([H][H]) ⇌ CC(=O)CC=CCN | hydrogenation of the C#C bond to C=C | -169 |
| CC(=O)CC#CCN + methane (C) ⇌ ethane (CC) + NCC#CCC=O | exchange of groups with methane | 42 |
| CC(=O)CC#CCN + methane (C) ⇌ aminomethylacetylene (C#CCN) + 2-butanone (CCC(C)=O) | exchange of groups with methane | 19 |